Bond dissociation enthalpy by substituent, computed (gas phase, 298.15 K, ±1.8 kJ/mol):

substituent,molecule,product,bond dissociation enthalpy (kJ/mol)
dimethylphosphino,COC(O)(CO)P(C)C,COC(O)([CH]O)P(C)C + [H],389
acetyl,COC(O)(CO)C(C)=O,COC(O)([CH]O)C(C)=O + [H],395
H,COC(O)CO,COC(O)[CH]O + [H],400
trifluoromethyl,COC(O)(CO)C(F)(F)F,COC(O)([CH]O)C(F)(F)F + [H],402
methyl,COC(C)(O)CO,COC(C)(O)[CH]O + [H],405
cyano,COC(O)(C#N)CO,COC(O)(C#N)[CH]O + [H],412